**Bond lengths and angles of C=C(C)[C@@H]1NC(=O)NC1=O (computed, isolated molecules, atoms numbered as in the SMILES, hydrogens last)**

bond: length (Å)
C1=C2: 1.333
C2-C3: 1.497
C2-C4: 1.514
C4-N5: 1.443
N5-C6: 1.366
C6=O7: 1.204
C6-N8: 1.401
N8-C9: 1.370
C9=O10: 1.204
C9-C4: 1.536
C1-H11: 1.080
C1-H12: 1.081
C3-H13: 1.090
C3-H14: 1.087
C3-H15: 1.092
C4-H16: 1.092
N5-H17: 1.004
N8-H18: 1.005

angle: value (degrees)
C1-C2-C3: 123.6
C1-C2-C4: 121.7
C3-C2-C4: 114.6
C2-C4-N5: 115.7
C2-C4-C9: 110.1
N5-C4-C9: 101.6
C4-N5-C6: 113.1
N5-C6-O7: 128.5
N5-C6-N8: 105.6
O7-C6-N8: 125.9
C6-N8-C9: 113.2
N8-C9-O10: 127.2
N8-C9-C4: 105.6
O10-C9-C4: 127.1